# Conformers of C[S@@](=O)CSC[Si](C)(C)C (computed, gas phase, atoms numbered as in the SMILES, hydrogens last, from a machine-learned potential, ±0.004 eV)

conformer: shape | relative energy (eV)
1: C1-S2-C4-S5 -62°; S2-C4-S5-C6 -79°; C4-S5-C6-Si7 154°; S5-C6-Si7-C8 176° | 0.000
2: C1-S2-C4-S5 74°; S2-C4-S5-C6 75°; C4-S5-C6-Si7 178°; S5-C6-Si7-C8 59° | 0.016
3: C1-S2-C4-S5 -177°; S2-C4-S5-C6 81°; C4-S5-C6-Si7 -159°; S5-C6-Si7-C8 67° | 0.038
4: C1-S2-C4-S5 74°; S2-C4-S5-C6 77°; C4-S5-C6-Si7 89°; S5-C6-Si7-C8 -57° | 0.057
5: C1-S2-C4-S5 178°; S2-C4-S5-C6 78°; C4-S5-C6-Si7 87°; S5-C6-Si7-C8 -178° | 0.084